Computed positions (Å) and forces (eV/Å, ±0.009), distorted molecules. Atoms in the order of the SMILES, hydrogens last

C#C[C@H](CCC=C)N=O

Energy above the relaxed shape: 2.511 eV

Positions:
C1 1.475 1.173 -2.187
C2 0.653 0.424 -1.722
C3 -0.334 -0.494 -1.171
C4 0.197 -1.285 0.028
C5 0.609 -0.376 1.186
C6 -0.303 0.572 1.611
C7 -0.648 1.725 1.702
N8 -0.669 -1.521 -2.227
O9 -1.848 -1.757 -2.274
H10 2.195 1.835 -2.599
H11 -1.253 0.031 -0.909
H12 1.047 -1.883 -0.300
H13 -0.591 -1.969 0.348
H14 1.387 0.312 0.852
H15 1.043 -1.003 1.967
H16 -1.344 -0.182 2.194
H17 -1.506 2.238 2.112
H18 0.129 2.331 1.254

Forces:
C1 -0.008 -0.002 0.004
C2 0.003 -0.005 -0.004
C3 0.017 0.016 0.017
C4 -0.260 0.149 -0.007
C5 3.711 -0.512 -1.880
C6 -6.795 -11.062 4.283
C7 0.057 9.262 -0.702
N8 -0.061 -0.042 -0.007
O9 0.056 0.014 -0.006
H10 0.009 0.009 -0.005
H11 -0.023 -0.001 0.014
H12 0.020 0.060 0.092
H13 -0.033 0.043 0.056
H14 1.166 -0.589 -0.555
H15 -0.296 0.275 0.164
H16 2.413 1.585 -1.394
H17 0.037 -0.539 0.017
H18 -0.014 1.337 -0.084

C#CC[C@H]1O[C@H]1CC#N

Energy above the relaxed shape: 5.905 eV

Positions:
C1 0.108 -2.637 1.212
C2 -0.310 -1.569 1.278
C3 -1.095 -0.184 1.091
C4 -1.280 0.356 -0.312
O5 -1.274 1.570 -0.366
C6 -0.488 0.923 -1.194
C7 1.215 1.126 -0.451
C8 2.056 0.134 -1.133
N9 2.830 -0.600 -1.568
H10 0.744 -3.503 1.193
H11 -1.927 -0.258 1.768
H12 -0.603 0.736 1.742
H13 -2.077 -0.067 -0.736
H14 -0.402 0.916 -2.265
H15 1.064 1.163 0.416
H16 1.251 2.196 -1.052

Forces:
C1 3.567 -6.632 -0.193
C2 -4.438 9.457 -0.618
C3 4.236 -0.581 3.082
C4 -3.270 -12.454 6.179
O5 -2.508 13.713 -0.249
C6 10.767 0.747 -1.982
C7 -1.030 1.586 -18.080
C8 -0.326 1.365 1.802
N9 0.191 -0.542 -0.542
H10 -0.569 0.177 0.005
H11 -1.289 -0.309 -0.802
H12 -0.240 -2.342 -1.741
H13 -3.602 -2.171 -1.496
H14 -0.734 0.247 -0.185
H15 -1.563 0.247 12.716
H16 0.809 -2.509 2.104